# Calculated vibrations (gas phase, harmonic)

## O=P(O)(O)CCCCF, C4H10FO3P

Frequencies (harmonic, cm-1): 64, 92, 137, 158, 203, 231, 259, 292, 322, 392, 402, 438, 482, 513, 541, 697, 789, 803, 861, 899, 925, 951, 1016, 1042, 1052, 1087, 1111, 1124, 1191, 1231, 1279, 1298, 1317, 1356, 1394, 1406, 1445, 1455, 1482, 1506, 1542, 3036, 3050, 3056, 3083, 3089, 3098, 3107, 3154, 3720, 3842
Zero-point energy: 95.8 kcal/mol
Entropy at 298.15 K (vibrations below 60 cm^-1 counted as 60): 414.0 J/(mol K)
Rotational constants (GHz): 2.240, 1.009, 0.892

## O=P(O)(O)OCCCCCc1ccccc1, C11H17O4P

Frequencies (harmonic, cm-1): 25, 44, 45, 58, 79, 105, 149, 175, 194, 225, 230, 256, 302, 333, 351, 356, 390, 414, 442, 455, 472, 498, 518, 546, 586, 628, 714, 734, 768, 774, 805, 843, 867, 873, 913, 933, 942, 956, 988, 992, 1007, 1015, 1022, 1026, 1048, 1058, 1069, 1086, 1110, 1117, 1131, 1172, 1187, 1201, 1219, 1234, 1277, 1306, 1322, 1336, 1341, 1356, 1361, 1377, 1397, 1418, 1432, 1484, 1485, 1495, 1497, 1508, 1528, 1532, 1628, 1650, 3025, 3030, 3035, 3035, 3065, 3070, 3078, 3084, 3091, 3125, 3171, 3181, 3189, 3197, 3207, 3706, 3855
Zero-point energy: 172.3 kcal/mol
Entropy at 298.15 K (vibrations below 60 cm^-1 counted as 60): 538.1 J/(mol K)
Rotational constants (GHz): 0.622, 0.419, 0.302

## O=S(=O)(O)OCCCCBr, C4H9BrO4S

Frequencies (harmonic, cm-1): 48, 55, 94, 98, 184, 217, 244, 294, 372, 381, 430, 485, 515, 523, 564, 588, 594, 765, 788, 840, 884, 914, 968, 987, 1045, 1091, 1131, 1181, 1216, 1225, 1250, 1289, 1312, 1331, 1396, 1407, 1422, 1472, 1478, 1486, 1490, 1517, 3020, 3052, 3077, 3086, 3109, 3118, 3138, 3192, 3619
Zero-point energy: 91.5 kcal/mol
Entropy at 298.15 K (vibrations below 60 cm^-1 counted as 60): 439.4 J/(mol K)
Rotational constants (GHz): 1.320, 0.546, 0.442

## O=[N+]([O-])CCCCC1CC1, C7H13NO2

Frequencies (harmonic, cm-1): 34, 40, 55, 108, 136, 186, 221, 319, 371, 408, 474, 490, 634, 714, 753, 785, 810, 839, 861, 888, 932, 940, 965, 1010, 1042, 1057, 1078, 1098, 1123, 1140, 1159, 1203, 1212, 1229, 1247, 1293, 1320, 1338, 1368, 1388, 1399, 1419, 1435, 1474, 1484, 1491, 1495, 1507, 1520, 1611, 3014, 3036, 3048, 3059, 3083, 3102, 3110, 3140, 3145, 3151, 3180, 3227, 3240
Zero-point energy: 125.3 kcal/mol
Entropy at 298.15 K (vibrations below 60 cm^-1 counted as 60): 429.1 J/(mol K)
Rotational constants (GHz): 2.375, 0.704, 0.615

## O=[N+]([O-])CCCCCl, C4H8ClNO2

Frequencies (harmonic, cm-1): 37, 51, 91, 151, 234, 285, 377, 483, 498, 632, 680, 721, 791, 839, 905, 958, 984, 1037, 1088, 1131, 1184, 1202, 1253, 1314, 1339, 1364, 1394, 1405, 1420, 1483, 1490, 1492, 1514, 1609, 3037, 3069, 3094, 3104, 3108, 3120, 3162, 3179
Zero-point energy: 80.5 kcal/mol
Entropy at 298.15 K (vibrations below 60 cm^-1 counted as 60): 389.8 J/(mol K)
Rotational constants (GHz): 3.666, 0.847, 0.808

## OCCCCCC(F)(F)F, C6H11F3O

Frequencies (harmonic, cm-1): 33, 54, 85, 114, 121, 155, 206, 262, 283, 346, 366, 428, 513, 544, 572, 664, 743, 785, 850, 884, 913, 982, 1055, 1064, 1076, 1098, 1122, 1154, 1186, 1229, 1246, 1279, 1287, 1306, 1324, 1342, 1354, 1370, 1418, 1433, 1457, 1482, 1487, 1501, 1519, 1529, 3002, 3020, 3031, 3043, 3049, 3067, 3071, 3082, 3098, 3123, 3862
Zero-point energy: 108.2 kcal/mol
Entropy at 298.15 K (vibrations below 60 cm^-1 counted as 60): 441.8 J/(mol K)
Rotational constants (GHz): 3.630, 0.401, 0.393